# Conformers (computed, isolated molecules, atoms numbered as in the SMILES, hydrogens last, ±0.004 eV)

## CN[C@@]1(NC=O)NCC[C@@H]2[C@@H]1[C@H]1CCCC[C@]12CN

conformer: shape | relative energy (eV)
- 1: C1-N2-C3-N4 60°; N2-C3-N4-C5 71°; C3-N4-C5-O6 -166°; C16-C17-C18-N19 59°; C17-C18-N19-H44 -70° | 0.000
- 2: C1-N2-C3-N4 67°; N2-C3-N4-C5 73°; C3-N4-C5-O6 6°; C16-C17-C18-N19 66°; C17-C18-N19-H44 55°; hydrogen bond N7-H···O6 2.21 Å | 0.049
- 3: C1-N2-C3-N4 -50°; N2-C3-N4-C5 -39°; C3-N4-C5-O6 -12°; C16-C17-C18-N19 -61°; C17-C18-N19-H44 -170° | 0.094
- 4: C1-N2-C3-N4 66°; N2-C3-N4-C5 73°; C3-N4-C5-O6 4°; C16-C17-C18-N19 -58°; C17-C18-N19-H44 175°; hydrogen bond N7-H···O6 2.22 Å | 0.102
- 5: C1-N2-C3-N4 96°; N2-C3-N4-C5 -38°; C3-N4-C5-O6 -13°; C16-C17-C18-N19 59°; C17-C18-N19-H44 174° | 0.106

## CN[C@@]1(NCC2CSC2)COC[C@@H]1[P@@](C)C[Si](C)(C)C

- 1: C1-N2-C3-N4 62°; N2-C3-N4-C5 64°; C3-N4-C5-C6 -178°; N4-C5-C6-C7 -69°; C12-C13-P14-C15 60° | 0.000
- 2: C1-N2-C3-N4 -48°; N2-C3-N4-C5 -61°; C3-N4-C5-C6 -174°; N4-C5-C6-C7 67°; C12-C13-P14-C15 -29° | 0.100
- 3: C1-N2-C3-N4 -63°; N2-C3-N4-C5 95°; C3-N4-C5-C6 163°; N4-C5-C6-C7 -58°; C12-C13-P14-C15 63° | 0.130
- 4: C1-N2-C3-N4 -56°; N2-C3-N4-C5 170°; C3-N4-C5-C6 176°; N4-C5-C6-C7 174°; C12-C13-P14-C15 69° | 0.158
- 5: C1-N2-C3-N4 60°; N2-C3-N4-C5 60°; C3-N4-C5-C6 99°; N4-C5-C6-C7 57°; C12-C13-P14-C15 65° | 0.189

## CN[C@@]1(NCC2CSC2)COC[C@@H]1[P@](C)C[Si](C)(C)C

- 1: C1-N2-C3-N4 -170°; N2-C3-N4-C5 65°; C3-N4-C5-C6 156°; N4-C5-C6-C7 -59°; C12-C13-P14-C15 65° | 0.000
- 2: C1-N2-C3-N4 -52°; N2-C3-N4-C5 -49°; C3-N4-C5-C6 -179°; N4-C5-C6-C7 69°; C12-C13-P14-C15 57° | 0.012
- 3: C1-N2-C3-N4 -178°; N2-C3-N4-C5 58°; C3-N4-C5-C6 -105°; N4-C5-C6-C7 -168°; C12-C13-P14-C15 175° | 0.064
- 4: C1-N2-C3-N4 -55°; N2-C3-N4-C5 -52°; C3-N4-C5-C6 -174°; N4-C5-C6-C7 179°; C12-C13-P14-C15 166° | 0.075
- 5: C1-N2-C3-N4 -69°; N2-C3-N4-C5 -61°; C3-N4-C5-C6 100°; N4-C5-C6-C7 63°; C12-C13-P14-C15 65° | 0.089

## CNC1(NCc2cc(C(F)F)ccc2C(C)(C)C)CCC1

- 1: C1-N2-C3-N4 -49°; N2-C3-N4-C5 -66°; C3-N4-C5-C6 -173°; N4-C5-C6-C7 -43°; C7-C8-C9-F10 59° | 0.000
- 2: C1-N2-C3-N4 -176°; N2-C3-N4-C5 -69°; C3-N4-C5-C6 -164°; N4-C5-C6-C7 78°; C7-C8-C9-F10 58° | 0.031
- 3: C1-N2-C3-N4 -177°; N2-C3-N4-C5 -66°; C3-N4-C5-C6 -160°; N4-C5-C6-C7 78°; C7-C8-C9-F10 50° | 0.040
- 4: C1-N2-C3-N4 -51°; N2-C3-N4-C5 -48°; C3-N4-C5-C6 -82°; N4-C5-C6-C7 -31°; C7-C8-C9-F10 161° | 0.050
- 5: C1-N2-C3-N4 -60°; N2-C3-N4-C5 -178°; C3-N4-C5-C6 -167°; N4-C5-C6-C7 81°; C7-C8-C9-F10 56° | 0.059

## CN[C@@]1(NN)C[C@@H](C(C)=O)[C@@H](C#N)C[C@@H]1C(N)=O

- 1: C1-N2-C3-N4 -56°; N2-C3-N4-N5 -45°; C3-N4-N5-H24 -83°; C6-C7-C8-C9 168°; C14-C15-C16-N17 151°; N2 on C3 equatorial; N4 on C3 axial; C8 on C7 equatorial; C12 on C11 axial; C16 on C15 equatorial; hydrogen bond N5-H···O18 2.25 Å | 0.000
- 2: C1-N2-C3-N4 -168°; N2-C3-N4-N5 -172°; C3-N4-N5-H24 -153°; C6-C7-C8-C9 -48°; C14-C15-C16-N17 122°; N2 on C3 equatorial; N4 on C3 axial; C8 on C7 equatorial; C12 on C11 axial; C16 on C15 equatorial; hydrogen bond N5-H···O18 2.22 Å | 0.036
- 3: C1-N2-C3-N4 53°; N2-C3-N4-N5 53°; C3-N4-N5-H24 85°; C6-C7-C8-C9 142°; C14-C15-C16-N17 -161°; N2 on C3 axial; N4 on C3 equatorial; C8 on C7 axial; C12 on C11 equatorial; C16 on C15 axial | 0.058
- 4: C1-N2-C3-N4 -62°; N2-C3-N4-N5 -174°; C3-N4-N5-H24 88°; C6-C7-C8-C9 -3°; C14-C15-C16-N17 159°; N2 on C3 equatorial; N4 on C3 axial; C8 on C7 equatorial; C12 on C11 axial; C16 on C15 equatorial; hydrogen bond N17-H···N2 2.22 Å | 0.060

## CN[C@@]1(NN)C[C@@H](C(C)=O)[C@H](C#N)C[C@@H]1C(N)=O

- 1: C1-N2-C3-N4 176°; N2-C3-N4-N5 52°; C3-N4-N5-H24 145°; C6-C7-C8-C9 -125°; C14-C15-C16-N17 -146°; N2 on C3 equatorial; N4 on C3 axial; C8 on C7 equatorial; C12 on C11 equatorial; C16 on C15 equatorial; hydrogen bond N17-H···N2 1.95 Å | 0.000
- 2: C1-N2-C3-N4 -52°; N2-C3-N4-N5 -49°; C3-N4-N5-H24 26°; C6-C7-C8-C9 -131°; C14-C15-C16-N17 168°; N2 on C3 equatorial; N4 on C3 axial; C8 on C7 equatorial; C12 on C11 equatorial; C16 on C15 equatorial; hydrogen bond N17-H···N2 2.10 Å | 0.056
- 3: C1-N2-C3-N4 -56°; N2-C3-N4-N5 -46°; C3-N4-N5-H24 -83°; C6-C7-C8-C9 -126°; C14-C15-C16-N17 151°; N2 on C3 equatorial; N4 on C3 axial; C8 on C7 equatorial; C12 on C11 equatorial; C16 on C15 equatorial; hydrogen bond N5-H···O18 2.26 Å | 0.081
- 4: C1-N2-C3-N4 65°; N2-C3-N4-N5 45°; C3-N4-N5-H24 -24°; C6-C7-C8-C9 -107°; C14-C15-C16-N17 101°; N2 on C3 equatorial; N4 on C3 axial; C8 on C7 equatorial; C12 on C11 equatorial; C16 on C15 equatorial; hydrogen bond N4-H···O18 2.07 Å; hydrogen bond N5-H···N2 2.25 Å | 0.083
- 5: C1-N2-C3-N4 -176°; N2-C3-N4-N5 -48°; C3-N4-N5-H24 -131°; C6-C7-C8-C9 -131°; C14-C15-C16-N17 156°; N2 on C3 equatorial; N4 on C3 axial; C8 on C7 equatorial; C12 on C11 equatorial; C16 on C15 equatorial | 0.183